**Reaction enthalpies from bond strengths (calculated, isolated molecules, 298.15 K, bond dissociation enthalpies in kcal/mol, ±0.5 kcal/mol)**

COCC=CCS + C (methane) → CCS + C=CCOC
Broken: C-C in COCC=CCS 95.4, C-H in C (methane) 104.7
Formed: C-C in CCS 83.7, C-H in C=CCOC 111.3
ΔH = 200.1 - 195.0 = 5.1 kcal/mol